## Electron affinities of radicals (calculated, isolated molecules, 298.15 K, ±0.02 eV)

radical: anion, electron affinity (eV)
CNC(=O)O[CH]C=O: CNC(=O)O[CH-]C=O, 1.795
C[N]C(=O)OCN: C[N-]C(=O)OCN, 2.696
C[N]C(=O)OCF: C[N-]C(=O)OCF, 2.945
C[N]C(=O)OCC=O: C[N-]C(=O)OCC=O, 2.993